Electron affinities of radicals (calculated, isolated molecules, 298.15 K, from a machine-learned potential, ±0.5 kcal/mol)

radical: anion, electron affinity (kcal/mol)
- O=C1[CH]CC1CCl: O=C1[CH-]CC1CCl, 50.6
- NC(=O)c1coc([S])c1: NC(=O)c1coc([S-])c1, 58.6
- CCc1cc([S])on1: CCc1cc([S-])on1, 64.2
- O=C([C]1CC1)[N+](=O)[O-]: O=C([C-]1CC1)[N+](=O)[O-], 64.6
- C=C(C)CC(=N)[O]: C=C(C)CC(=N)[O-], 68.0
- [NH]C(=O)c1coc(S)c1: [NH-]C(=O)c1coc(S)c1, 72.4
- [NH]C(=O)C1(F)CCOC1: [NH-]C(=O)C1(F)CCOC1, 75.7